Acidities of CC(C)N1CCC(C(=O)O)C1 (calculated, isolated molecules, 298.15 K, ±2 kJ/mol)

ion formed               atom  deprotonation enthalpy (kJ/mol)
CC(C)N1CCC(C(=O)[O-])C1  O     1439.9
CC(C)N1CC[C-](C(=O)O)C1  C     1538.0